Computed bond dissociation enthalpies (isolated molecules, 298.15 K, ±0.02 eV):

CC(=O)Nc1cc2cccc(C(C)=O)c2[nH]1

| bond | radicals formed | bond dissociation enthalpy (eV) |
| --- | --- | --- |
| C-C | [CH3] + CC(=O)c1cccc2cc(N[C]=O)[nH]c12 | 3.899 |
| C-N | C[C]=O + CC(=O)c1cccc2cc([NH])[nH]c12 | 3.261 |
| C-N | CC([NH])=O + CC(=O)c1cccc2c[c][nH]c12 | 5.093 |
| C-C | CC(=O)Nc1cc2ccc[c]c2[nH]1 + C[C]=O | 4.447 |
| C-C | CC(=O)Nc1cc2cccc([C]=O)c2[nH]1 + [CH3] | 3.718 |
| C-H | [CH2]C(=O)Nc1cc2cccc(C(C)=O)c2[nH]1 + [H] | 4.234 |
| N-H | CC(=O)[N]c1cc2cccc(C(C)=O)c2[nH]1 + [H] | 3.726 |
| C-H | CC(=O)Nc1[c]c2cccc(C(C)=O)c2[nH]1 + [H] | 5.230 |
| C-H | CC(=O)Nc1cc2[c]ccc(C(C)=O)c2[nH]1 + [H] | 4.895 |
| C-H | CC(=O)Nc1cc2c[c]cc(C(C)=O)c2[nH]1 + [H] | 4.904 |
| C-H | CC(=O)Nc1cc2cc[c]c(C(C)=O)c2[nH]1 + [H] | 4.874 |
| C-H | [CH2]C(=O)c1cccc2cc(NC(C)=O)[nH]c12 + [H] | 4.191 |
| N-H | CC(=O)NC1=Cc2cccc(C(C)=O)c2[N]1 + [H] | 3.970 |

CC(C)c1cc(C(N)=O)no1

| bond | radicals formed | bond dissociation enthalpy (eV) |
| --- | --- | --- |
| C-C | [CH3] + C[CH]c1cc(C(N)=O)no1 | 3.307 |
| C-C | C[CH]C + NC(=O)c1c[c]on1 | 4.822 |
| C-C | CC(C)c1c[c]no1 + N[C]=O | 4.607 |
| C-N | CC(C)c1cc([C]=O)no1 + [NH2] | 4.476 |
| C-H | [CH2]C(C)c1cc(C(N)=O)no1 + [H] | 4.462 |
| C-H | C[C](C)c1cc(C(N)=O)no1 + [H] | 3.658 |
| C-H | CC(C)c1[c]c(C(N)=O)no1 + [H] | 5.331 |
| N-H | CC(C)c1cc(C([NH])=O)no1 + [H] | 5.017 |

C#CCc1ccc(CC=C)o1

| bond | radicals formed | bond dissociation enthalpy (eV) |
| --- | --- | --- |
| C-C | [C]#C + [CH2]c1ccc(CC=C)o1 | 4.695 |
| C-C | C#C[CH2] + C=CCc1cc[c]o1 | 4.323 |
| C-C | C#CCc1cc[c]o1 + [CH2]C=C | 4.217 |
| C-C | C#CCc1ccc([CH2])o1 + [CH]=C | 3.662 |
| C-H | [C]#CCc1ccc(CC=C)o1 + [H] | 5.791 |
| C-H | C#C[CH]c1ccc(CC=C)o1 + [H] | 3.341 |
| C-H | C#CCc1[c]cc(CC=C)o1 + [H] | 5.223 |
| C-H | C#CCc1c[c]c(CC=C)o1 + [H] | 5.197 |
| C-H | C#CCc1ccc([CH]C=C)o1 + [H] | 3.284 |
| C-H | C#CCc1ccc(C[C]=C)o1 + [H] | 4.703 |
| C-H | [CH]=CCc1ccc(CC#C)o1 + [H] | 4.832 |

CC(C)c1nc(N)c[nH]1

| bond | radicals formed | bond dissociation enthalpy (eV) |
| --- | --- | --- |
| C-C | [CH3] + C[CH]c1nc(N)c[nH]1 | 3.231 |
| C-C | C[CH]C + Nc1c[nH][c]n1 | 4.680 |
| C-N | CC(C)c1n[c]c[nH]1 + [NH2] | 4.685 |
| C-H | [CH2]C(C)c1nc(N)c[nH]1 + [H] | 4.403 |
| C-H | C[C](C)c1nc(N)c[nH]1 + [H] | 3.629 |
| N-H | CC(C)c1nc([NH])c[nH]1 + [H] | 3.714 |
| C-H | CC(C)c1nc(N)[c][nH]1 + [H] | 4.822 |
| N-H | CC(C)C1=NC(N)=C[N]1 + [H] | 3.486 |

CC12NCCC1CNCC2Cl

| bond | radicals formed | bond dissociation enthalpy (eV) |
| --- | --- | --- |
| C-C | [CH3] + ClC1CNCC2CCN[C]12 | 3.351 |
| C-Cl | CC12[CH]CNCC1CCN2 + [Cl] | 3.764 |
| C-H | [CH2]C12NCCC1CNCC2Cl + [H] | 4.416 |
| N-H | CC12[N]CCC1CNCC2Cl + [H] | 4.104 |
| C-H | CC12N[CH]CC1CNCC2Cl + [H] | 3.896 |
| C-H | CC12NC[CH]C1CNCC2Cl + [H] | 4.241 |
| C-H | CC12NCC[C]1CNCC2Cl + [H] | 4.212 |
| C-H | CC12NCCC1[CH]NCC2Cl + [H] | 4.016 |
| N-H | CC12NCCC1C[N]CC2Cl + [H] | 4.151 |
| C-H | CC12NCCC1CN[CH]C2Cl + [H] | 3.973 |
| C-H | CC12NCCC1CNC[C]2Cl + [H] | 4.255 |